Conformers, calculated (isolated molecules, atoms numbered as in the SMILES, hydrogens last, ±0.4 kJ/mol)

O=C(O[C@@H]1CCC[C@@H]([C@H](F)Cc2nnn[nH]2)C1)c1cnns1:

| conformer | shape | energy above the lowest (kJ/mol) |
| --- | --- | --- |
| 1 | O1-C2-O3-C4 7°; C2-O3-C4-C5 -159°; C7-C8-C9-F10 -57°; C8-C9-C11-C12 51°; C9-C11-C12-N13 -111°; O3 on C4 axial; C9 on C8 equatorial | 0.00 |
| 2 | O1-C2-O3-C4 0°; C2-O3-C4-C5 -158°; C7-C8-C9-F10 -57°; C8-C9-C11-C12 179°; C9-C11-C12-N13 129°; O3 on C4 axial; C9 on C8 equatorial | 9.41 |
| 3 | O1-C2-O3-C4 -2°; C2-O3-C4-C5 -81°; C7-C8-C9-F10 62°; C8-C9-C11-C12 -175°; C9-C11-C12-N13 130°; O3 on C4 axial; C9 on C8 equatorial | 9.61 |
| 4 | O1-C2-O3-C4 -1°; C2-O3-C4-C5 -81°; C7-C8-C9-F10 62°; C8-C9-C11-C12 70°; C9-C11-C12-N13 -132°; O3 on C4 axial; C9 on C8 equatorial | 11.83 |

O=C(O[C@@H]1CCC[C@H]([C@@H](F)Cc2nnn[nH]2)C1)c1cnns1:

| conformer | shape | energy above the lowest (kJ/mol) |
| --- | --- | --- |
| 1 | O1-C2-O3-C4 0°; C2-O3-C4-C5 -157°; C7-C8-C9-F10 57°; C8-C9-C11-C12 -179°; C9-C11-C12-N13 -128°; O3 on C4 equatorial; C9 on C8 equatorial | 0.00 |
| 2 | O1-C2-O3-C4 1°; C2-O3-C4-C5 -158°; C7-C8-C9-F10 -64°; C8-C9-C11-C12 -71°; C9-C11-C12-N13 132°; O3 on C4 equatorial; C9 on C8 equatorial | 2.09 |
| 3 | O1-C2-O3-C4 1°; C2-O3-C4-C5 -160°; C7-C8-C9-F10 178°; C8-C9-C11-C12 -63°; C9-C11-C12-N13 124°; O3 on C4 equatorial; C9 on C8 equatorial | 2.53 |
| 4 | O1-C2-O3-C4 0°; C2-O3-C4-C5 65°; C7-C8-C9-F10 59°; C8-C9-C11-C12 -53°; C9-C11-C12-N13 115°; O3 on C4 equatorial; C9 on C8 equatorial | 6.18 |
| 5 | O1-C2-O3-C4 1°; C2-O3-C4-C5 -158°; C7-C8-C9-F10 -64°; C8-C9-C11-C12 65°; C9-C11-C12-N13 13°; O3 on C4 equatorial; C9 on C8 equatorial | 9.47 |

O=C(O[C@@H]1CCC[C@H]([C@H](F)Cc2nnn[nH]2)C1)c1cnns1:

| conformer | shape | energy above the lowest (kJ/mol) |
| --- | --- | --- |
| 1 | O1-C2-O3-C4 0°; C2-O3-C4-C5 -83°; C7-C8-C9-F10 -178°; C8-C9-C11-C12 180°; C9-C11-C12-N13 129°; O3 on C4 equatorial; C9 on C8 equatorial | 0.00 |
| 2 | O1-C2-O3-C4 1°; C2-O3-C4-C5 -157°; C7-C8-C9-F10 -178°; C8-C9-C11-C12 179°; C9-C11-C12-N13 131°; O3 on C4 equatorial; C9 on C8 equatorial | 0.05 |
| 3 | O1-C2-O3-C4 1°; C2-O3-C4-C5 -156°; C7-C8-C9-F10 -179°; C8-C9-C11-C12 180°; C9-C11-C12-N13 131°; O3 on C4 equatorial; C9 on C8 equatorial | 1.54 |
| 4 | O1-C2-O3-C4 1°; C2-O3-C4-C5 -158°; C7-C8-C9-F10 63°; C8-C9-C11-C12 -178°; C9-C11-C12-N13 131°; O3 on C4 equatorial; C9 on C8 equatorial | 3.13 |
| 5 | O1-C2-O3-C4 2°; C2-O3-C4-C5 -155°; C7-C8-C9-F10 -61°; C8-C9-C11-C12 71°; C9-C11-C12-N13 -132°; O3 on C4 equatorial; C9 on C8 equatorial | 4.14 |

CN(C)[C@@H]1CC[C@@H]1[S@](C)=O:

| conformer | shape | energy above the lowest (kJ/mol) |
| --- | --- | --- |
| 1 | C1-N2-C4-C5 -59°; C6-C7-S8-C9 82° | 0.00 |
| 2 | C1-N2-C4-C5 -170°; C6-C7-S8-C9 -179° | 4.72 |
| 3 | C1-N2-C4-C5 -61°; C6-C7-S8-C9 -62° | 7.52 |

CC(C)(C)[C@@H]1CCN(F)C(=O)C1:

| conformer | shape | energy above the lowest (kJ/mol) |
| --- | --- | --- |
| 1 | C1-C2-C5-C6 179° | 0.00 |
| 2 | C1-C2-C5-C6 -169° | 14.36 |

N#Cc1ccc(C(F)(F)F)[nH]1:

| conformer | shape | energy above the lowest (kJ/mol) |
| --- | --- | --- |
| 1 | C5-C6-C7-F8 1° | 0.00 |
| 2 | C5-C6-C7-F8 -179° | 0.86 |